# Bond strengths, computed (isolated molecules, 298.15 K, some bonds left out, ±0.02 eV)

## CC(CN)S(C)(=O)=O

bond,radicals formed,bond dissociation enthalpy (eV)
C-H,[CH2]S(=O)(=O)C(C)CN + [H] (hydrogen atom),4.511
C-H,[CH2]C(CN)S(C)(=O)=O + [H] (hydrogen atom),4.378
N-H,CC(C[NH])S(C)(=O)=O + [H] (hydrogen atom),4.320
C-H,C[C](CN)S(C)(=O)=O + [H] (hydrogen atom),4.217
C-C,[CH3] (methyl radical) + CS(=O)(=O)[CH]CN,3.983
C-H,CC([CH]N)S(C)(=O)=O + [H] (hydrogen atom),3.831
C-N,[CH2]C(C)S(C)(=O)=O + [NH2] (amino radical),3.702
C-C,C[CH]S(C)(=O)=O + [CH2]N,3.608
C-S,C[CH]CN + C[S](=O)=O,3.141
C-S,CC(CN)[S](=O)=O + [CH3] (methyl radical),3.068

## NC(=O)CNCF

bond,radicals formed,bond dissociation enthalpy (eV)
N-H,[NH]C(=O)CNCF + [H] (hydrogen atom),4.884
C-F,[CH2]NCC(N)=O + [F] (fluorine atom),4.856
C-N,[NH2] (amino radical) + O=[C]CNCF,4.344
C-H,NC(=O)CN[CH]F + [H] (hydrogen atom),4.306
N-H,NC(=O)C[N]CF + [H] (hydrogen atom),4.262
C-N,[NH]CC(N)=O + [CH2]F,3.916
C-H,NC(=O)[CH]NCF + [H] (hydrogen atom),3.831
C-N,[CH2]C(N)=O + [NH]CF,3.601
C-C,N[C]=O + [CH2]NCF,3.554

## CC(Br)=CCC(=O)O

bond,radicals formed,bond dissociation enthalpy (eV)
O-H,CC(Br)=CCC([O])=O + [H] (hydrogen atom),4.782
C-O,CC(Br)=CC[C]=O + [OH] (hydroxyl radical),4.761
C-H,CC(Br)=[C]CC(=O)O + [H] (hydrogen atom),4.719
C-C,[CH3] (methyl radical) + O=C(O)CC=[C]Br,4.436
C-C,[CH]=C(C)Br + [CH2]C(=O)O,4.184
C-H,[CH2]C(Br)=CCC(=O)O + [H] (hydrogen atom),3.864
C-H,CC(Br)=C[CH]C(=O)O + [H] (hydrogen atom),3.506
C-Br,C[C]=CCC(=O)O + [Br] (bromine atom),3.482
C-C,[CH2]C=C(C)Br + O=[C]O,3.348

## CN(C)c1nccnn1

bond,radicals formed,bond dissociation enthalpy (eV)
C-H,CN(C)c1nc[c]nn1 + [H] (hydrogen atom),4.789
C-N,C[N]C + [c]1nccnn1,4.516
C-H,CN(C)c1n[c]cnn1 + [H] (hydrogen atom),4.507
C-H,[CH2]N(C)c1nccnn1 + [H] (hydrogen atom),3.953
C-N,[CH3] (methyl radical) + C[N]c1nccnn1,3.611

## CCCC(=O)OO

bond,radicals formed,bond dissociation enthalpy (eV)
C-H,[CH2]CCC(=O)OO + [H] (hydrogen atom),4.430
C-H,C[CH]CC(=O)OO + [H] (hydrogen atom),4.316
O-H,CCCC(=O)O[O] + [H] (hydrogen atom),4.192
C-H,CC[CH]C(=O)OO + [H] (hydrogen atom),4.094
C-C,[CH3] (methyl radical) + [CH2]CC(=O)OO,3.925
C-C,[CH2]C (ethyl radical) + [CH2]C(=O)OO,3.735
C-O,CCC[C]=O + [O]O,3.595
O-O,CCCC([O])=O + [OH] (hydroxyl radical),2.001

## c1cc2nsnc2cn1

bond,radicals formed,bond dissociation enthalpy (eV)
C-H,[c]1cncc2nsnc12 + [H] (hydrogen atom),4.987
C-H,[c]1cc2nsnc2cn1 + [H] (hydrogen atom),4.749
C-H,[c]1nccc2nsnc12 + [H] (hydrogen atom),4.634

## NCB(O)O

bond,radicals formed,bond dissociation enthalpy (eV)
B-O,NC[B]O + [OH] (hydroxyl radical),6.533
O-H,NCB([O])O + [H] (hydrogen atom),4.816
N-H,[NH]CB(O)O + [H] (hydrogen atom),4.301
C-B,[CH2]N + O[B]O,4.197
C-H,N[CH]B(O)O + [H] (hydrogen atom),3.605
C-N,[NH2] (amino radical) + [CH2]B(O)O,3.546

## OCCc1ccnnc1

bond,radicals formed,bond dissociation enthalpy (eV)
C-H,OCCc1[c]cnnc1 + [H] (hydrogen atom),4.828
C-H,OCCc1c[c]nnc1 + [H] (hydrogen atom),4.715
C-H,OCCc1[c]nncc1 + [H] (hydrogen atom),4.686
O-H,[O]CCc1ccnnc1 + [H] (hydrogen atom),4.577
C-C,[CH2]CO + [c]1ccnnc1,4.466
C-H,O[CH]Cc1ccnnc1 + [H] (hydrogen atom),4.128
C-O,[OH] (hydroxyl radical) + [CH2]Cc1ccnnc1,4.120
C-H,OC[CH]c1ccnnc1 + [H] (hydrogen atom),3.896
C-C,[CH2]O + [CH2]c1ccnnc1,3.279